Electron affinities of radicals, computed (isolated molecules, 298.15 K, from a machine-learned potential, ±0.5 kcal/mol)

| radical | anion | electron affinity (kcal/mol) |
| --- | --- | --- |
| NC(=O)[C]1CCC(C(=O)O)CC1 | NC(=O)[C-]1CCC(C(=O)O)CC1 | 35.7 |
| CCOC(=O)[C](N)C(N)=O | CCOC(=O)[C-](N)C(N)=O | 38.0 |
| NC(=O)C1CC[C](C(=O)O)CC1 | NC(=O)C1CC[C-](C(=O)O)CC1 | 41.3 |
| CCOC(=O)C([NH])C(N)=O | CCOC(=O)C([NH-])C(N)=O | 42.4 |
| CN(CS)C(=O)[CH]Cc1ccccc1 | CN(CS)C(=O)[CH-]Cc1ccccc1 | 46.4 |
| C=C[C](C=O)OC(C)=O | C=C[C-](C=O)OC(C)=O | 49.8 |
| [CH2]C(=O)OC(C=C)C=O | C=CC(C=O)OC([CH2-])=O | 52.8 |
| [CH2]S(=O)(=O)c1ncccc1-c1ccc(F)cc1 | [CH2-]S(=O)(=O)c1ncccc1-c1ccc(F)cc1 | 57.0 |
| [CH2]S(=O)(=O)C(C)=O | [CH2-]S(=O)(=O)C(C)=O | 60.3 |
| CN(C[S])C(=O)CCc1ccccc1 | CN(C[S-])C(=O)CCc1ccccc1 | 61.6 |
| [CH2]C(=O)S(C)(=O)=O | [CH2-]C(=O)S(C)(=O)=O | 68.7 |
| [NH]C(=O)C1CCC(C(=O)O)CC1 | [NH-]C(=O)C1CCC(C(=O)O)CC1 | 69.8 |
| CCOC(=O)C(N)C([NH])=O | CCOC(=O)C(N)C([NH-])=O | 77.3 |
| O=CC1=CC(C2CC2)=N[N]1 | O=Cc1cc(C2CC2)n[n-]1 | 78.3 |
| [O]C(=O)N1CCC(C2CC2)CC1=O | O=C([O-])N1CCC(C2CC2)CC1=O | 81.0 |
| NC(=O)C1CCC(C([O])=O)CC1 | NC(=O)C1CCC(C(=O)[O-])CC1 | 87.7 |